# Electron affinities of radicals (computed, gas phase, 298.15 K, ±0.5 kcal/mol)

radical: anion | electron affinity (kcal/mol)
- [CH2]C(=O)c1ccc(SC)cn1: [CH2-]C(=O)c1ccc(SC)cn1 | 48.7
- [CH2]C(=O)OC(F)CC=C: C=CCC(F)OC([CH2-])=O | 50.1
- FC1=CC=C(F)[N]1: Fc1ccc(F)[n-]1 | 53.2
- CN(C)C1[CH]C(=O)N(C(=O)O)C1: CN(C)C1[CH-]C(=O)N(C(=O)O)C1 | 64.7
- CN(C)C1CC(=O)N(C([O])=O)C1: CN(C)C1CC(=O)N(C(=O)[O-])C1 | 87.4